Computed positions (Å), relaxed molecules. Atoms in the order of the SMILES, hydrogens last

## N#C[C@@H]1C[C@@H]1/C=C/N

atom x y z
N1 -2.297 -1.958 -0.419
C2 -1.318 -1.831 0.184
C3 -0.096 -1.674 0.925
C4 0.106 -0.405 1.724
C5 0.893 -0.606 0.472
C6 0.617 0.184 -0.747
C7 0.156 1.438 -0.721
N8 -0.050 2.248 -1.832
H9 0.306 -2.592 1.327
H10 -0.707 0.305 1.701
H11 0.607 -0.506 2.673
H12 1.922 -0.912 0.616
H13 0.809 -0.297 -1.699
H14 -0.029 1.930 0.225
H15 -0.128 1.751 -2.703
H16 -0.790 2.921 -1.725

Double bond: C6=C7
Triple bond: N1#C2

C6=C7 E: C5 and N8 on opposite sides

## CC(=O)OC[C@@H](C#N)CF

atom x y z
C1 -2.325 -0.712 1.684
C2 -1.058 -1.243 1.089
O3 -0.596 -2.338 1.256
O4 -0.466 -0.310 0.307
C5 0.747 -0.740 -0.314
C6 1.217 0.399 -1.204
C7 0.231 0.700 -2.246
N8 -0.549 0.959 -3.059
C9 1.505 1.669 -0.413
F10 2.506 1.392 0.500
H11 -2.793 -1.486 2.280
H12 -2.994 -0.388 0.891
H13 -2.101 0.154 2.305
H14 0.566 -1.643 -0.892
H15 1.497 -0.951 0.445
H16 2.140 0.083 -1.694
H17 0.622 1.992 0.133
H18 1.852 2.464 -1.069

Double bond: C2=O3
Triple bond: C7#N8

C6 [C@@H]: H16, C7, C9 clockwise seen from C5